# Electron affinities of radicals, calculated (isolated molecules, 298.15 K, from a machine-learned potential, ±0.5 kcal/mol)

| radical | anion | electron affinity (kcal/mol) |
| --- | --- | --- |
| CSc1nc([O])co1 | CSc1nc([O-])co1 | 47.4 |
| CSc1nc([S])co1 | CSc1nc([S-])co1 | 54.0 |
| Cc1coc(C([O])=O)n1 | Cc1coc(C(=O)[O-])n1 | 88.6 |